Tautomeric equilibria (calculated, gas phase, 298.15 K, machine-learned potential, ±0.5 kcal/mol):

tautomer A: tautomer B, ΔH (A to B) (kcal/mol), ΔG (A to B) (kcal/mol)
O=CN1CC(Cc2ccccc2)C=C1O: O=CN1CC(Cc2ccccc2)CC1=O, -19.6, -19.8
NC(O)=C1CC(C=O)OC1=O: NC(=O)C1CC(C=O)OC1=O, -8.2, -8.8
NC(=O)C1CC(=CO)OC1=O: NC(=O)C1CC(C=O)OC1=O, -5.2, -5.6
N=C(O)C1CC(=CO)OC1=O: NC(=O)C1CC(C=O)OC1=O, -18.5, -19.3
NC(=O)C1=C(O)OC(C=O)C1: NC(=O)C1CC(C=O)OC1=O, -11.0, -11.3
NCCC=CC=[N+]([O-])O: NCCC=CC[N+](=O)[O-], -6.8, -6.0
O=c1cnc(CO)c[nH]1: OCc1cnc(O)cn1, -1.8, -1.6
FC(F)(F)c1cc(Cl)n[nH]1: FC(F)(F)c1cc(Cl)[nH]n1, -0.1, -0.1
C=CC=CC(O)=CF: C=CC=CC(=O)CF, -7.2, -8.0
O=Cc1nc(=S)cc[nH]1: O=Cc1nccc(S)n1, -5.9, -6.2
O=Cc1nccc(=S)[nH]1: O=Cc1nccc(S)n1, 2.7, 2.1
COC1(N=C(C)O)CC(N)CS1: COC1(NC(C)=O)CC(N)CS1, -9.1, -9.3
C=C(O)NC1(OC)CC(N)CS1: COC1(NC(C)=O)CC(N)CS1, -22.5, -22.6
C=C(O)ON1CCC(Cl)CC1=O: CC(=O)ON1CCC(Cl)CC1=O, -23.4, -23.8
CC(=O)ON1CCC(Cl)C=C1O: CC(=O)ON1CCC(Cl)CC1=O, -15.8, -15.8
C=C(O)ON1CCC(Cl)C=C1O: CC(=O)ON1CCC(Cl)CC1=O, -42.1, -42.4
C=C(O)C(C)CCBr: CC(=O)C(C)CCBr, -12.2, -12.3
CC(O)=C(C)CCBr: CC(=O)C(C)CCBr, -11.7, -11.0
NCC1C=C(O)N(C2CC2)C1: NCC1CC(=O)N(C2CC2)C1, -25.8, -26.3
Cc1ccc2cccc(C(=N)O)c2c1: Cc1ccc2cccc(C(N)=O)c2c1, -11.7, -12.1
C=c1ccc2cccc(=C(N)O)c2c1: Cc1ccc2cccc(C(N)=O)c2c1, -49.4, -50.2
C=c1ccc2c(c1)C(C(N)=O)C=CC=2: Cc1ccc2cccc(C(N)=O)c2c1, -38.8, -38.7